**Geometry (computed, isolated molecules, Å, at the energy minimum)**

C#C[C@@H]1C[C@H](CC)NCC[C@@H]1C=C, C12H19N:

Rotational constants (GHz): 1.068, 0.573, 0.459

32
C12H19N
C 1.3133 0.2144 0.9803
H 1.0065 1.5000 -1.6330
H -1.2261 2.5951 -1.2167
H -1.0466 0.8291 -3.7084
C -1.1224 1.6239 -1.7073
H -1.2924 -1.0694 -0.5160
H 0.1041 -3.0202 0.4594
C 1.8557 0.8700 2.1731
H 2.6722 1.8809 4.0316
H 1.4824 -2.3154 -0.3446
C 0.2369 1.0917 0.3203
C -1.1541 1.7937 -3.2170
C 2.2862 1.4054 3.1646
H 1.6110 -1.6751 1.9104
H 1.2225 -0.6421 -1.9093
H -0.6716 -2.2588 -1.6358
N 0.2582 -0.4034 -1.7298
C 0.1571 0.9578 -1.2059
H -1.7233 -2.4936 1.4597
C -0.3728 -1.4614 -0.9522
H -0.2211 -0.4036 3.1235
C 0.5259 -2.0692 0.1267
C -0.3647 -1.1006 2.3043
C 0.7966 -1.2015 1.3523
H -0.7322 0.8535 0.7658
H -1.9735 1.0200 -1.3799
H -0.3365 2.4343 -3.5507
C -1.5080 -1.7832 2.2457
H 0.4302 2.1391 0.5536
H -2.0885 2.2484 -3.5435
H -2.2677 -1.6480 3.0022
H 2.1428 0.0881 0.2769

O=C(c1nc2ccnnc2s1)[C@@H]1CCCNC1, C11H12N4OS:

Rotational constants (GHz): 1.099, 0.217, 0.190

29
C11H12N4OS
C 0.2133 1.3628 -1.0868
H 2.2834 0.0602 -2.4014
H 1.0559 2.0689 -3.5240
C -0.9302 -0.7869 2.8429
C 0.1623 -0.9822 3.7096
N -0.6007 -0.5854 1.5215
C -2.1885 -0.8248 3.4185
H 1.1489 1.9443 -1.0644
H -0.4960 1.7753 -4.3237
C 0.1351 1.4656 -3.4919
C 1.4096 -0.4575 0.0908
N -1.1254 -1.2297 5.5588
C 0.6925 -0.6288 1.3944
O 2.6171 -0.5680 0.0823
S 1.6480 -0.9102 2.8217
H -0.4147 -0.5889 -3.6864
C 0.5039 -0.0032 -3.6184
N -0.6031 1.6677 -2.2502
H -0.3583 -0.6844 -1.0562
H 1.0703 -0.1652 -4.5360
H -0.9342 2.6206 -2.1921
H 1.5343 -1.5216 -2.4628
H -0.3564 1.5895 -0.1867
C 0.5790 -0.1282 -1.1203
H -3.0906 -0.6892 2.8408
N 0.0837 -1.1965 5.0193
C -2.2123 -1.0515 4.7868
H -3.1468 -1.0990 5.3260
C 1.3199 -0.4537 -2.4120

C[C@@]12NCN[C@@](O)(CCO)[C@@H]1[C@@H]2O, C8H16N2O3:

Rotational constants (GHz): 1.371, 0.593, 0.544

29
C8H16N2O3
H -0.6948 -2.3726 1.7381
O 1.1312 0.3710 1.9389
C -1.7008 -0.4694 -0.0994
C -0.3947 1.2023 -1.2452
H -1.3459 -1.2426 -0.7890
H 2.3718 -1.2705 0.3852
H 1.4555 -2.0302 2.6235
C 0.3626 2.1554 -0.3620
H 0.8278 1.2877 1.9565
C 0.5779 -0.2092 0.7817
H 1.0068 2.9001 -0.8074
O -0.2915 2.6022 0.7885
C -0.2750 1.2867 -2.7392
H -0.4475 0.3123 -3.1990
C 1.3207 -1.5218 0.5413
H 1.9126 -3.3321 1.5238
N -0.8529 -0.4912 1.0674
H 0.7190 1.6272 -3.0260
H -1.0008 1.9950 -3.1431
H -2.3963 0.9300 -1.4427
H -1.2170 2.3346 0.6563
H 0.9468 -1.9809 -0.3770
C 1.2017 -2.5222 1.6810
H 1.6781 0.5003 -0.9845
C 0.7756 0.7041 -0.4228
H -1.1729 0.2050 1.7299
N -1.6962 0.8588 -0.7170
H -2.7206 -0.7105 0.1945
O -0.0811 -3.1194 1.7476